Effects of one substituent (computed, gas phase)

Length of the C-C bond:

substituent,molecule,length of the C-C bond (Å)
dimethylphosphino,COCC(=N)P(C)C,1.511
methylthio,COCC(=N)SC,1.521
dimethylamino,COCC(=N)N(C)C,1.525
acetoxy,COCC(=N)OC(C)=O,1.509
4-fluorophenyl,COCC(=N)c1ccc(F)cc1,1.522

Length of the C-N bond:

substituent,molecule,length of the C-N bond (Å)
hydroxy,CC(=O)OCS(=O)(=O)NCO,1.455
formyl,CC(=O)OCS(=O)(=O)NCC=O,1.445
methylsulfonyl,CC(=O)OCS(=O)(=O)NCS(C)(=O)=O,1.432
mercapto,CC(=O)OCS(=O)(=O)NCS,1.458
benzyl,CC(=O)OCS(=O)(=O)NCCc1ccccc1,1.462

Length of the C:N bond:

substituent,molecule,length of the C:N bond (Å)
methoxy,COc1cc(C)on1,1.308
formyl,Cc1cc(C=O)no1,1.312
carbamoyl,Cc1cc(C(N)=O)no1,1.309
amino,Cc1cc(N)no1,1.309
vinyl,C=Cc1cc(C)on1,1.313